# Conformers, computed (gas phase, atoms numbered as in the SMILES, hydrogens last, ±0.004 eV)

## O=C(S)/C=C/[C@H](O)c1ccc(F)cc1

conformer,shape,energy above the lowest (eV)
1,O1-C2-S3-H15 0°; O1-C2-C4-C5 -1°; C4-C5-C6-O7 3°; C5-C6-O7-H19 -173°; C5-C6-C8-C9 69°,0.000
2,O1-C2-S3-H15 -1°; O1-C2-C4-C5 179°; C4-C5-C6-O7 4°; C5-C6-O7-H19 -172°; C5-C6-C8-C9 -114°,0.022
3,O1-C2-S3-H15 0°; O1-C2-C4-C5 -3°; C4-C5-C6-O7 137°; C5-C6-O7-H19 178°; C5-C6-C8-C9 -102°,0.049
4,O1-C2-S3-H15 0°; O1-C2-C4-C5 179°; C4-C5-C6-O7 -123°; C5-C6-O7-H19 57°; C5-C6-C8-C9 -82°,0.051
5,O1-C2-S3-H15 0°; O1-C2-C4-C5 -2°; C4-C5-C6-O7 -124°; C5-C6-O7-H19 54°; C5-C6-C8-C9 -88°,0.054

## O=C(S)/C=C\[C@H](O)c1ccc(F)cc1

conformer,shape,energy above the lowest (eV)
1,O1-C2-S3-H15 0°; O1-C2-C4-C5 16°; C4-C5-C6-O7 -72°; C5-C6-O7-H19 72°; C5-C6-C8-C9 -65°; hydrogen bond O7-H···O1 2.00 Å,0.000
2,O1-C2-S3-H15 0°; O1-C2-C4-C5 -7°; C4-C5-C6-O7 -147°; C5-C6-O7-H19 -176°; C5-C6-C8-C9 -104°,0.008
3,O1-C2-S3-H15 -1°; O1-C2-C4-C5 -15°; C4-C5-C6-O7 -136°; C5-C6-O7-H19 69°; C5-C6-C8-C9 93°,0.030
4,O1-C2-S3-H15 1°; O1-C2-C4-C5 -18°; C4-C5-C6-O7 61°; C5-C6-O7-H19 -65°; C5-C6-C8-C9 149°; hydrogen bond O7-H···O1 1.87 Å,0.060

## CO[C@]1(NO)CCC[C@H](O)C1

conformer,shape,energy above the lowest (eV)
1,C1-O2-C3-N4 70°; O2-C3-N4-O5 173°; C3-N4-O5-H16 124°; C8-C9-O10-H24 -90°; O2 on C3 axial; N4 on C3 equatorial; O10 on C9 axial; hydrogen bond O10-H···O2 1.96 Å,0.000
2,C1-O2-C3-N4 -168°; O2-C3-N4-O5 57°; C3-N4-O5-H16 -47°; C8-C9-O10-H24 65°; O2 on C3 equatorial; N4 on C3 axial; O10 on C9 equatorial; hydrogen bond O5-H···O2 2.13 Å,0.095
3,C1-O2-C3-N4 -78°; O2-C3-N4-O5 71°; C3-N4-O5-H16 125°; C8-C9-O10-H24 56°; O2 on C3 equatorial; N4 on C3 axial; O10 on C9 equatorial,0.097
4,C1-O2-C3-N4 80°; O2-C3-N4-O5 -71°; C3-N4-O5-H16 -127°; C8-C9-O10-H24 178°; O2 on C3 equatorial; N4 on C3 axial; O10 on C9 equatorial,0.107
5,C1-O2-C3-N4 168°; O2-C3-N4-O5 -64°; C3-N4-O5-H16 -127°; C8-C9-O10-H24 62°; O2 on C3 equatorial; N4 on C3 axial; O10 on C9 equatorial,0.155